Calculated bond lengths and angles (isolated molecules, atoms numbered as in the SMILES, hydrogens last):

C=C(C)c1cc(C(C)C)on1:

| bond | length (Å) |
| --- | --- |
| C1=C2 | 1.338 |
| C2-C3 | 1.499 |
| C2-C4 | 1.467 |
| C4:C5 | 1.427 |
| C5:C6 | 1.354 |
| C6-C7 | 1.491 |
| C7-C8 | 1.529 |
| C7-C9 | 1.522 |
| C6:O10 | 1.349 |
| O10:N11 | 1.392 |
| N11:C4 | 1.313 |
| C1-H12 | 1.080 |
| C1-H13 | 1.080 |
| C3-H14 | 1.089 |
| C3-H15 | 1.087 |
| C3-H16 | 1.089 |
| C5-H17 | 1.074 |
| C7-H18 | 1.094 |
| C8-H19 | 1.088 |
| C8-H20 | 1.089 |
| C8-H21 | 1.090 |
| C9-H22 | 1.089 |
| C9-H23 | 1.089 |
| C9-H24 | 1.091 |

| angle | value (degrees) |
| --- | --- |
| C1-C2-C3 | 122.7 |
| C1-C2-C4 | 120.4 |
| C3-C2-C4 | 117.0 |
| C2-C4-C5 | 129.4 |
| C2-C4-N11 | 119.5 |
| C5-C4-N11 | 111.1 |
| C4-C5-C6 | 104.2 |
| C5-C6-C7 | 133.9 |
| C5-C6-O10 | 109.7 |
| C7-C6-O10 | 116.5 |
| C6-C7-C8 | 110.6 |
| C6-C7-C9 | 110.7 |
| C8-C7-C9 | 111.3 |
| C6-O10-N11 | 109.1 |

C=C[C@H]1N[C@H](C)[C@H]2CCC[C@@]2(NC(C)=O)[C@@H](CO)S1:

| bond | length (Å) |
| --- | --- |
| C1=C2 | 1.331 |
| C2-C3 | 1.503 |
| C3-N4 | 1.435 |
| N4-C5 | 1.468 |
| C5-C6 | 1.524 |
| C5-C7 | 1.535 |
| C7-C8 | 1.533 |
| C8-C9 | 1.529 |
| C9-C10 | 1.541 |
| C10-C11 | 1.546 |
| C11-N12 | 1.473 |
| N12-C13 | 1.355 |
| C13-C14 | 1.510 |
| C13=O15 | 1.224 |
| C11-C16 | 1.555 |
| C16-C17 | 1.529 |
| C17-O18 | 1.418 |
| C16-S19 | 1.813 |
| S19-C3 | 1.854 |
| C11-C7 | 1.563 |
| C1-H20 | 1.081 |
| C1-H21 | 1.080 |
| C2-H22 | 1.084 |
| C3-H23 | 1.091 |
| N4-H24 | 1.011 |
| C5-H25 | 1.093 |
| C6-H26 | 1.089 |
| C6-H27 | 1.088 |
| C6-H28 | 1.091 |
| C7-H29 | 1.092 |
| C8-H30 | 1.086 |
| C8-H31 | 1.090 |
| C9-H32 | 1.091 |
| C9-H33 | 1.089 |
| C10-H34 | 1.090 |
| C10-H35 | 1.086 |
| N12-H36 | 1.004 |
| C14-H37 | 1.088 |
| C14-H38 | 1.088 |
| C14-H39 | 1.088 |
| C16-H40 | 1.090 |
| C17-H41 | 1.092 |
| C17-H42 | 1.087 |
| O18-H43 | 0.961 |

| angle | value (degrees) |
| --- | --- |
| C1-C2-C3 | 127.3 |
| C2-C3-N4 | 110.7 |
| C2-C3-S19 | 110.0 |
| N4-C3-S19 | 113.7 |
| C3-N4-C5 | 115.8 |
| N4-C5-C6 | 108.9 |
| N4-C5-C7 | 109.6 |
| C6-C5-C7 | 112.4 |
| C5-C7-C8 | 113.6 |
| C5-C7-C11 | 115.9 |
| C8-C7-C11 | 101.2 |
| C7-C8-C9 | 104.2 |
| C8-C9-C10 | 104.9 |
| C9-C10-C11 | 106.9 |

C=C[C@H]1N[C@H](C)[C@@H]2CCC[C@@]2(NC(C)=O)[C@@H](CO)S1:

| bond | length (Å) |
| --- | --- |
| C1=C2 | 1.331 |
| C2-C3 | 1.507 |
| C3-N4 | 1.465 |
| N4-C5 | 1.466 |
| C5-C6 | 1.524 |
| C5-C7 | 1.539 |
| C7-C8 | 1.533 |
| C8-C9 | 1.545 |
| C9-C10 | 1.534 |
| C10-C11 | 1.536 |
| C11-N12 | 1.469 |
| N12-C13 | 1.352 |
| C13-C14 | 1.510 |
| C13=O15 | 1.227 |
| C11-C16 | 1.558 |
| C16-C17 | 1.531 |
| C17-O18 | 1.408 |
| C16-S19 | 1.811 |
| S19-C3 | 1.833 |
| C11-C7 | 1.553 |
| C1-H20 | 1.080 |
| C1-H21 | 1.081 |
| C2-H22 | 1.086 |
| C3-H23 | 1.092 |
| N4-H24 | 1.014 |
| C5-H25 | 1.098 |
| C6-H26 | 1.091 |
| C6-H27 | 1.089 |
| C6-H28 | 1.087 |
| C7-H29 | 1.091 |
| C8-H30 | 1.089 |
| C8-H31 | 1.090 |
| C9-H32 | 1.089 |
| C9-H33 | 1.088 |
| C10-H34 | 1.083 |
| C10-H35 | 1.092 |
| N12-H36 | 1.006 |
| C14-H37 | 1.088 |
| C14-H38 | 1.087 |
| C14-H39 | 1.088 |
| C16-H40 | 1.089 |
| C17-H41 | 1.088 |
| C17-H42 | 1.094 |
| O18-H43 | 0.968 |

| angle | value (degrees) |
| --- | --- |
| C1-C2-C3 | 127.2 |
| C2-C3-N4 | 113.3 |
| C2-C3-S19 | 110.8 |
| N4-C3-S19 | 112.6 |
| C3-N4-C5 | 117.1 |
| N4-C5-C6 | 108.0 |
| N4-C5-C7 | 109.6 |
| C6-C5-C7 | 116.1 |
| C5-C7-C8 | 116.4 |
| C5-C7-C11 | 119.2 |
| C8-C7-C11 | 103.4 |
| C7-C8-C9 | 104.5 |
| C8-C9-C10 | 105.4 |
| C9-C10-C11 | 105.1 |

C=C[C@H]1N[C@@H](C)[C@H]2CCC[C@]2(NC(C)=O)[C@@H](CO)S1:

| bond | length (Å) |
| --- | --- |
| C1=C2 | 1.331 |
| C2-C3 | 1.496 |
| C3-N4 | 1.463 |
| N4-C5 | 1.474 |
| C5-C6 | 1.521 |
| C5-C7 | 1.542 |
| C7-C8 | 1.532 |
| C8-C9 | 1.547 |
| C9-C10 | 1.542 |
| C10-C11 | 1.536 |
| C11-N12 | 1.460 |
| N12-C13 | 1.360 |
| C13-C14 | 1.510 |
| C13=O15 | 1.221 |
| C11-C16 | 1.550 |
| C16-C17 | 1.532 |
| C17-O18 | 1.418 |
| C16-S19 | 1.820 |
| S19-C3 | 1.827 |
| C11-C7 | 1.546 |
| C1-H20 | 1.080 |
| C1-H21 | 1.082 |
| C2-H22 | 1.084 |
| C3-H23 | 1.096 |
| N4-H24 | 1.013 |
| C5-H25 | 1.098 |
| C6-H26 | 1.089 |
| C6-H27 | 1.091 |
| C6-H28 | 1.090 |
| C7-H29 | 1.096 |
| C8-H30 | 1.089 |
| C8-H31 | 1.089 |
| C9-H32 | 1.089 |
| C9-H33 | 1.088 |
| C10-H34 | 1.092 |
| C10-H35 | 1.085 |
| N12-H36 | 1.011 |
| C14-H37 | 1.088 |
| C14-H38 | 1.087 |
| C14-H39 | 1.089 |
| C16-H40 | 1.094 |
| C17-H41 | 1.087 |
| C17-H42 | 1.090 |
| O18-H43 | 0.961 |

| angle | value (degrees) |
| --- | --- |
| C1-C2-C3 | 123.4 |
| C2-C3-N4 | 109.7 |
| C2-C3-S19 | 105.1 |
| N4-C3-S19 | 113.8 |
| C3-N4-C5 | 113.4 |
| N4-C5-C6 | 109.3 |
| N4-C5-C7 | 113.8 |
| C6-C5-C7 | 111.9 |
| C5-C7-C8 | 119.1 |
| C5-C7-C11 | 118.3 |
| C8-C7-C11 | 102.5 |
| C7-C8-C9 | 103.6 |
| C8-C9-C10 | 106.1 |
| C9-C10-C11 | 103.7 |

C=C[C@H](OC(C)=O)S/C=C\[C@@H]1CO1:

| bond | length (Å) |
| --- | --- |
| C1=C2 | 1.330 |
| C2-C3 | 1.493 |
| C3-O4 | 1.421 |
| O4-C5 | 1.361 |
| C5-C6 | 1.496 |
| C5=O7 | 1.202 |
| C3-S8 | 1.824 |
| S8-C9 | 1.764 |
| C9=C10 | 1.337 |
| C10-C11 | 1.471 |
| C11-C12 | 1.465 |
| C12-O13 | 1.425 |
| O13-C11 | 1.444 |
| C1-H14 | 1.080 |
| C1-H15 | 1.079 |
| C2-H16 | 1.083 |
| C3-H17 | 1.088 |
| C6-H18 | 1.090 |
| C6-H19 | 1.084 |
| C6-H20 | 1.087 |
| C9-H21 | 1.082 |
| C10-H22 | 1.085 |
| C11-H23 | 1.081 |
| C12-H24 | 1.082 |
| C12-H25 | 1.083 |

| angle | value (degrees) |
| --- | --- |
| C1-C2-C3 | 124.4 |
| C2-C3-O4 | 110.7 |
| C2-C3-S8 | 108.0 |
| O4-C3-S8 | 109.4 |
| C3-O4-C5 | 116.6 |
| O4-C5-C6 | 110.2 |
| O4-C5-O7 | 123.8 |
| C6-C5-O7 | 126.0 |
| C3-S8-C9 | 97.9 |
| S8-C9-C10 | 123.3 |
| C9-C10-C11 | 125.8 |
| C10-C11-C12 | 120.3 |
| C10-C11-O13 | 114.0 |
| C12-C11-O13 | 58.7 |

N[C@H]1C[C@H](F)CCN[C@H]1CC=O:

| bond | length (Å) |
| --- | --- |
| N1-C2 | 1.462 |
| C2-C3 | 1.538 |
| C3-C4 | 1.521 |
| C4-F5 | 1.403 |
| C4-C6 | 1.518 |
| C6-C7 | 1.521 |
| C7-N8 | 1.461 |
| N8-C9 | 1.463 |
| C9-C10 | 1.533 |
| C10-C11 | 1.498 |
| C11=O12 | 1.211 |
| C9-C2 | 1.531 |
| N1-H13 | 1.015 |
| N1-H14 | 1.012 |
| C2-H15 | 1.092 |
| C3-H16 | 1.092 |
| C3-H17 | 1.091 |
| C4-H18 | 1.091 |
| C6-H19 | 1.092 |
| C6-H20 | 1.092 |
| C7-H21 | 1.098 |
| C7-H22 | 1.090 |
| N8-H23 | 1.012 |
| C9-H24 | 1.098 |
| C10-H25 | 1.089 |
| C10-H26 | 1.088 |
| C11-H27 | 1.105 |

| angle | value (degrees) |
| --- | --- |
| N1-C2-C3 | 111.4 |
| N1-C2-C9 | 110.0 |
| C3-C2-C9 | 113.1 |
| C2-C3-C4 | 118.5 |
| C3-C4-F5 | 109.7 |
| C3-C4-C6 | 115.0 |
| F5-C4-C6 | 109.8 |
| C4-C6-C7 | 116.7 |
| C6-C7-N8 | 112.9 |
| C7-N8-C9 | 112.1 |
| N8-C9-C10 | 110.2 |
| N8-C9-C2 | 111.5 |
| C10-C9-C2 | 111.1 |
| C9-C10-C11 | 108.4 |